Isomers (computed, gas phase, 298.15 K)

C9H15FO (±0.2 kcal/mol)

isomer                  enthalpy above the lowest of these (kcal/mol)
C=C[C@@H](CF)OC/C=C/CC  0.0
C=C[C@@H](CF)OC/C=C\CC  1.7

C3H8SSi (±0.15 kcal/mol)

isomer         enthalpy above the lowest of these (kcal/mol)
CS/C=C/[SiH3]  0.0
CS/C=C\[SiH3]  1.4

C11H21NOS (±0.2 kcal/mol)

isomer                             enthalpy above the lowest of these (kcal/mol)
OC[C@@H]1CCC[C@@H]2SCCCNC[C@H]12   0.0
OC[C@@H]1CCC[C@H]2SCCCNC[C@@H]12   0.8
OC[C@@H]1CCC[C@H]2SCCCNC[C@H]12    1.2
OC[C@@H]1CCC[C@@H]2SCCCNC[C@@H]12  3.9

C7H11NO3 (±0.2 kcal/mol)

isomer                enthalpy above the lowest of these (kcal/mol)
CN(C)/C=C/C(=O)OCC=O  0.0
CN(C)/C=C\C(=O)OCC=O  5.6

C15H24F4N2 (±0.3 kcal/mol)

isomer                                          enthalpy above the lowest of these (kcal/mol)
CCC1(/N=C/N2CC[C@@H](F)C[C@@H]2C(F)(F)F)CCCCC1  0.0
CCC1(/N=C/N2CC[C@@H](F)C[C@H]2C(F)(F)F)CCCCC1   0.6
CCC1(/N=C\N2CC[C@@H](F)C[C@@H]2C(F)(F)F)CCCCC1  13.4
CCC1(/N=C\N2CC[C@@H](F)C[C@H]2C(F)(F)F)CCCCC1   18.1

C15H20F3N5O (±0.3 kcal/mol)

isomer                                                enthalpy above the lowest of these (kcal/mol)
C[C@@](CC(N)=O)(CC(F)(F)F)[C@H]1CCCCN1C#Cc1nc[nH]n1   0.0
C[C@@](CC(N)=O)(CC(F)(F)F)[C@@H]1CCCCN1C#Cc1nc[nH]n1  2.2

C12H16N4O5S2 (±0.3 kcal/mol)

isomer                                                        enthalpy above the lowest of these (kcal/mol)
C[C@@H](/N=C/[C@@]1(S(N)(=O)=O)CCC[C@H]1C(=O)O)C(=O)c1ncsn1   0.0
C[C@@H](/N=C/[C@@]1(S(N)(=O)=O)CCC[C@@H]1C(=O)O)C(=O)c1ncsn1  0.1
C[C@@H](/N=C/[C@]1(S(N)(=O)=O)CCC[C@@H]1C(=O)O)C(=O)c1ncsn1   1.1
C[C@@H](/N=C\[C@@]1(S(N)(=O)=O)CCC[C@@H]1C(=O)O)C(=O)c1ncsn1  7.5

C10H11NO4S2 (±0.7 kcal/mol)

isomer                                  enthalpy above the lowest of these (kcal/mol)
CS(=O)(=O)c1ccc2c(S(C)(=O)=O)c[nH]c2c1  0.0
CS(=O)(=O)c1cc2cccc(S(C)(=O)=O)c2[nH]1  0.5
CC(=O)OCSSCc1ccc([N+](=O)[O-])cc1       41.5
COC(=O)CSSCc1ccc([N+](=O)[O-])cc1       44.8
C#Cc1cccc(S(=O)(=O)NCS(C)(=O)=O)c1      45.4
C#CCNS(=O)(=O)c1cccc(S(C)(=O)=O)c1      50.1